Effects of one substituent, computed (gas phase, 298.15 K, ±2 kJ/mol):

Bond dissociation enthalpy

| substituent | molecule | product | bond dissociation enthalpy (kJ/mol) |
| --- | --- | --- | --- |
| tert-butyl | CC(CN)CC(C)(C)C | C[CH]CC(C)(C)C + [CH2]N | 328 |
| bromo | CC(CN)CBr | C[CH]CBr + [CH2]N | 329 |
| methylthio | CSCC(C)CN | C[CH]CSC + [CH2]N | 334 |
| isopropyl | CC(C)CC(C)CN | C[CH]CC(C)C + [CH2]N | 335 |
| ethyl | CCCC(C)CN | C[CH]CCC + [CH2]N | 335 |
| methyl | CCC(C)CN | C[CH]CC + [CH2]N | 335 |
| aminomethyl | CC(CN)CCN | C[CH]CCN + [CH2]N | 335 |
| chloro | CC(CN)CCl | C[CH]CCl + [CH2]N | 336 |
| mercapto | CC(CN)CS | C[CH]CS + [CH2]N | 337 |
| H | CC(C)CN | C[CH]C + [CH2]N | 337 |
| benzyl | CC(CN)CCc1ccccc1 | C[CH]CCc1ccccc1 + [CH2]N | 337 |
| methylsulfonyl | CC(CN)CS(C)(=O)=O | C[CH]CS(C)(=O)=O + [CH2]N | 337 |
| cyclopropyl | CC(CN)CC1CC1 | C[CH]CC1CC1 + [CH2]N | 337 |
| trifluoromethyl | CC(CN)CC(F)(F)F | C[CH]CC(F)(F)F + [CH2]N | 340 |
| dimethylamino | CC(CN)CN(C)C | C[CH]CN(C)C + [CH2]N | 340 |
| vinyl | C=CCC(C)CN | C=CC[CH]C + [CH2]N | 340 |
| fluoro | CC(CN)CF | C[CH]CF + [CH2]N | 341 |
| amino | CC(CN)CN | C[CH]CN + [CH2]N | 341 |
| phenyl | CC(CN)Cc1ccccc1 | C[CH]Cc1ccccc1 + [CH2]N | 342 |
| formyl | CC(CN)CC=O | C[CH]CC=O + [CH2]N | 342 |
| methoxy | COCC(C)CN | C[CH]COC + [CH2]N | 343 |
| carboxy | CC(CN)CC(=O)O | C[CH]CC(=O)O + [CH2]N | 343 |
| methoxycarbonyl | COC(=O)CC(C)CN | C[CH]CC(=O)OC + [CH2]N | 344 |
| nitro | CC(CN)C[N+](=O)[O-] | C[CH]C[N+](=O)[O-] + [CH2]N | 344 |
| ethynyl | C#CCC(C)CN | C#CC[CH]C + [CH2]N | 345 |
| acetyl | CC(=O)CC(C)CN | C[CH]CC(C)=O + [CH2]N | 345 |
| acetoxy | CC(=O)OCC(C)CN | C[CH]COC(C)=O + [CH2]N | 347 |
| carbamoyl | CC(CN)CC(N)=O | C[CH]CC(N)=O + [CH2]N | 347 |
| hydroxymethyl | CC(CN)CCO | C[CH]CCO + [CH2]N | 349 |
| cyano | CC(CN)CC#N | C[CH]CC#N + [CH2]N | 350 |
| acetamido | CC(=O)NCC(C)CN | C[CH]CNC(C)=O + [CH2]N | 350 |
| hydroxy | CC(CN)CO | C[CH]CO + [CH2]N | 352 |

| substituent | molecule | product | bond dissociation enthalpy (kJ/mol) |
| --- | --- | --- | --- |
| dimethylamino | CN(C)c1cocc1C=O | CN(C)c1[c]occ1C=O + [H] | 490 |
| acetyl | CC(=O)c1cocc1C=O | CC(=O)c1[c]occ1C=O + [H] | 501 |
| tert-butyl | CC(C)(C)c1cocc1C=O | CC(C)(C)c1[c]occ1C=O + [H] | 502 |
| isopropyl | CC(C)c1cocc1C=O | CC(C)c1[c]occ1C=O + [H] | 502 |
| vinyl | C=Cc1cocc1C=O | C=Cc1[c]occ1C=O + [H] | 502 |
| formyl | O=Cc1cocc1C=O | O=Cc1[c]occ1C=O + [H] | 503 |
| cyclopropyl | O=Cc1cocc1C1CC1 | O=Cc1co[c]c1C1CC1 + [H] | 503 |
| ethyl | CCc1cocc1C=O | CCc1[c]occ1C=O + [H] | 504 |
| H | O=Cc1ccoc1 | O=Cc1c[c]oc1 + [H] | 504 |
| methyl | Cc1cocc1C=O | Cc1[c]occ1C=O + [H] | 504 |
| phenyl | O=Cc1cocc1-c1ccccc1 | O=Cc1co[c]c1-c1ccccc1 + [H] | 504 |
| aminomethyl | NCc1cocc1C=O | NCc1[c]occ1C=O + [H] | 504 |
| hydroxymethyl | O=Cc1cocc1CO | O=Cc1co[c]c1CO + [H] | 506 |
| benzyl | O=Cc1cocc1Cc1ccccc1 | O=Cc1co[c]c1Cc1ccccc1 + [H] | 506 |
| amino | Nc1cocc1C=O | Nc1[c]occ1C=O + [H] | 506 |
| methoxycarbonyl | COC(=O)c1cocc1C=O | COC(=O)c1[c]occ1C=O + [H] | 507 |
| methoxy | COc1cocc1C=O | COc1[c]occ1C=O + [H] | 507 |
| ethynyl | C#Cc1cocc1C=O | C#Cc1[c]occ1C=O + [H] | 507 |
| methylthio | CSc1cocc1C=O | CSc1[c]occ1C=O + [H] | 508 |
| mercapto | O=Cc1cocc1S | O=Cc1co[c]c1S + [H] | 508 |
| acetoxy | CC(=O)Oc1cocc1C=O | CC(=O)Oc1[c]occ1C=O + [H] | 508 |
| cyano | N#Cc1cocc1C=O | N#Cc1[c]occ1C=O + [H] | 509 |
| trifluoromethyl | O=Cc1cocc1C(F)(F)F | O=Cc1co[c]c1C(F)(F)F + [H] | 510 |
| bromo | O=Cc1cocc1Br | O=Cc1co[c]c1Br + [H] | 511 |
| chloro | O=Cc1cocc1Cl | O=Cc1co[c]c1Cl + [H] | 511 |
| acetamido | CC(=O)Nc1cocc1C=O | CC(=O)Nc1[c]occ1C=O + [H] | 512 |
| hydroxy | O=Cc1cocc1O | O=Cc1co[c]c1O + [H] | 512 |
| carbamoyl | NC(=O)c1cocc1C=O | NC(=O)c1[c]occ1C=O + [H] | 512 |
| fluoro | O=Cc1cocc1F | O=Cc1co[c]c1F + [H] | 512 |
| carboxy | O=Cc1cocc1C(=O)O | O=Cc1co[c]c1C(=O)O + [H] | 513 |
| nitro | O=Cc1cocc1[N+](=O)[O-] | O=Cc1co[c]c1[N+](=O)[O-] + [H] | 513 |
| methylsulfonyl | CS(=O)(=O)c1cocc1C=O | CS(=O)(=O)c1[c]occ1C=O + [H] | 514 |

Hydrolysis of the C(=O)-O bond with O

| substituent | molecule | product | reaction enthalpy (kJ/mol) |
| --- | --- | --- | --- |
| cyclopropyl | O=C(OCF)c1cccc(C2CC2)c1 | O=C(O)c1cccc(C2CC2)c1 + OCF | -6 |
| hydroxymethyl | O=C(OCF)c1cccc(CO)c1 | O=C(O)c1cccc(CO)c1 + OCF | -2 |
| cyano | N#Cc1cccc(C(=O)OCF)c1 | N#Cc1cccc(C(=O)O)c1 + OCF | -2 |
| nitro | O=C(OCF)c1cccc([N+](=O)[O-])c1 | O=C(O)c1cccc([N+](=O)[O-])c1 + OCF | -2 |
| formyl | O=Cc1cccc(C(=O)OCF)c1 | O=Cc1cccc(C(=O)O)c1 + OCF | -2 |
| trifluoromethyl | O=C(OCF)c1cccc(C(F)(F)F)c1 | O=C(O)c1cccc(C(F)(F)F)c1 + OCF | -2 |
| acetyl | CC(=O)c1cccc(C(=O)OCF)c1 | CC(=O)c1cccc(C(=O)O)c1 + OCF | -1 |
| chloro | O=C(OCF)c1cccc(Cl)c1 | O=C(O)c1cccc(Cl)c1 + OCF | -1 |
| carboxy | O=C(O)c1cccc(C(=O)OCF)c1 | O=C(O)c1cccc(C(=O)O)c1 + OCF | -1 |
| bromo | O=C(OCF)c1cccc(Br)c1 | O=C(O)c1cccc(Br)c1 + OCF | -1 |
| fluoro | O=C(OCF)c1cccc(F)c1 | O=C(O)c1cccc(F)c1 + OCF | -1 |
| carbamoyl | NC(=O)c1cccc(C(=O)OCF)c1 | NC(=O)c1cccc(C(=O)O)c1 + OCF | -1 |
| ethynyl | C#Cc1cccc(C(=O)OCF)c1 | C#Cc1cccc(C(=O)O)c1 + OCF | -1 |
| mercapto | O=C(OCF)c1cccc(S)c1 | O=C(O)c1cccc(S)c1 + OCF | -1 |
| hydroxy | O=C(OCF)c1cccc(O)c1 | O=C(O)c1cccc(O)c1 + OCF | -1 |
| acetamido | CC(=O)Nc1cccc(C(=O)OCF)c1 | CC(=O)Nc1cccc(C(=O)O)c1 + OCF | -1 |
| vinyl | C=Cc1cccc(C(=O)OCF)c1 | C=Cc1cccc(C(=O)O)c1 + OCF | -1 |
| H | O=C(OCF)c1ccccc1 | O=C(O)c1ccccc1 + OCF | -1 |
| methylthio | CSc1cccc(C(=O)OCF)c1 | CSc1cccc(C(=O)O)c1 + OCF | -1 |
| methoxy | COc1cccc(C(=O)OCF)c1 | COc1cccc(C(=O)O)c1 + OCF | -1 |
| phenyl | O=C(OCF)c1cccc(-c2ccccc2)c1 | O=C(O)c1cccc(-c2ccccc2)c1 + OCF | -1 |
| ethyl | CCc1cccc(C(=O)OCF)c1 | CCc1cccc(C(=O)O)c1 + OCF | -1 |
| isopropyl | CC(C)c1cccc(C(=O)OCF)c1 | CC(C)c1cccc(C(=O)O)c1 + OCF | -1 |
| methyl | Cc1cccc(C(=O)OCF)c1 | Cc1cccc(C(=O)O)c1 + OCF | -1 |
| benzyl | O=C(OCF)c1cccc(Cc2ccccc2)c1 | O=C(O)c1cccc(Cc2ccccc2)c1 + OCF | -1 |
| aminomethyl | NCc1cccc(C(=O)OCF)c1 | NCc1cccc(C(=O)O)c1 + OCF | -1 |
| methylsulfonyl | CS(=O)(=O)c1cccc(C(=O)OCF)c1 | CS(=O)(=O)c1cccc(C(=O)O)c1 + OCF | -1 |
| tert-butyl | CC(C)(C)c1cccc(C(=O)OCF)c1 | CC(C)(C)c1cccc(C(=O)O)c1 + OCF | -1 |
| amino | Nc1cccc(C(=O)OCF)c1 | Nc1cccc(C(=O)O)c1 + OCF | -1 |
| dimethylamino | CN(C)c1cccc(C(=O)OCF)c1 | CN(C)c1cccc(C(=O)O)c1 + OCF | -1 |